Enthalpies of homolysis (calculated, gas phase, 298.15 K, some bonds left out, machine-learned potential, ±0.02 eV)

O=C1NC(=O)C(Br)N1

bond: radicals formed; enthalpy of homolysis (eV)
N-H: O=C1[N]C(=O)C(Br)N1 + [H]; 5.218
N-H: O=C1[N]C(Br)C(=O)N1 + [H]; 4.748
C-H: O=C1N[C](Br)C(=O)N1 + [H]; 3.771
C-Br: O=C1[CH]NC(=O)N1 + [Br]; 2.309

C#CC(C)CCN

C-H: [C]#CC(C)CCN + [H]; 5.765
C-C: [C]#C + C[CH]CCN; 5.368
C-H: C#CC([CH2])CCN + [H]; 4.451
C-H: C#CC(C)[CH]CN + [H]; 4.355
N-H: C#CC(C)CC[NH] + [H]; 4.328
C-H: C#CC(C)C[CH]N + [H]; 3.975
C-H: C#C[C](C)CCN + [H]; 3.758
C-N: C#CC(C)C[CH2] + [NH2]; 3.718
C-C: C#CC([CH2])C + [CH2]N; 3.628
C-C: C#C[CH]CCN + [CH3]; 3.400
C-C: C#C[CH]C + [CH2]CN; 3.387

NC=COCCCO

C-H: NC=[C]OCCCO + [H]; 4.759
C-H: N[C]=COCCCO + [H]; 4.596
O-H: NC=COCCC[O] + [H]; 4.588
C-H: NC=COC[CH]CO + [H]; 4.383
C-N: [NH2] + [CH]=COCCCO; 4.381
C-O: [CH]=CN + [O]CCCO; 4.348
C-H: NC=COCC[CH]O + [H]; 4.191
C-O: [CH2]CCOC=CN + [OH]; 4.161
C-H: NC=CO[CH]CCO + [H]; 4.153
C-C: [CH2]COC=CN + [CH2]O; 3.859
C-C: [CH2]OC=CN + [CH2]CO; 3.849
N-H: [NH]C=COCCCO + [H]; 3.671
C-O: NC=C[O] + [CH2]CCO; 2.218

C=CCOC(C#N)C=C

C-H: [CH]=CC(C#N)OCC=C + [H]; 4.871
C-H: [CH]=CCOC(C#N)C=C + [H]; 4.869
C-H: C=[C]C(C#N)OCC=C + [H]; 4.841
C-H: C=[C]COC(C#N)C=C + [H]; 4.767
C-C: [CH]=C + [CH2]OC(C#N)C=C; 4.308
C-C: C=C[CH]OCC=C + [C]#N; 4.278
C-C: C=CCO[CH]C#N + [CH]=C; 3.872
C-H: C=C[CH]OC(C#N)C=C + [H]; 3.630
C-H: C=CCO[C](C#N)C=C + [H]; 3.280
C-O: [CH2]C=C + C=CC([O])C#N; 3.208
C-O: C=CC[O] + C=C[CH]C#N; 2.815

C=C=Cc1ccncc1

C-H: C=C=Cc1[c]cncc1 + [H]; 4.922
C-H: C=C=Cc1c[c]ncc1 + [H]; 4.652
C-C: [CH]=C=C + [c]1ccncc1; 4.135
C-H: C=C=[C]c1ccncc1 + [H]; 3.795
C-H: [CH]=C=Cc1ccncc1 + [H]; 3.686

Oc1ccco1

C-H: Oc1[c]cco1 + [H]; 5.277
C-H: Oc1c[c]co1 + [H]; 5.186
C-O: [OH] + [c]1ccco1; 5.116
O-H: [O]c1ccco1 + [H]; 2.924

CC#CCC(Br)CC

C-C: [CH3] + [C]#CCC(Br)CC; 5.455
C-C: [C]#CC + [CH2]C(Br)CC; 5.305
C-H: [CH2]CC(Br)CC#CC + [H]; 4.415
C-H: CC#CC[C](Br)CC + [H]; 4.264
C-H: CC#CCC(Br)[CH]C + [H]; 4.172
C-H: [CH2]C#CCC(Br)CC + [H]; 3.948
C-C: CC#CC[CH]Br + [CH2]C; 3.914
C-C: [CH2]C(Br)CC#CC + [CH3]; 3.838
C-H: CC#C[CH]C(Br)CC + [H]; 3.812
C-C: [CH2]C#CC + CC[CH]Br; 3.386
C-Br: CC#CC[CH]CC + [Br]; 3.160

COOCO

O-H: COOC[O] + [H]; 4.586
C-H: [CH2]OOCO + [H]; 4.259
C-O: CO[O] + [CH2]O; 3.140
C-O: [CH3] + [O]OCO; 2.969
O-O: C[O] + [O]CO; 1.626